Computed forces (±0.2 kcal/mol/Å), one bond to hydrogen stretched or pressed. Atoms in the order of the SMILES, hydrogens last

molecule                                     bond     relaxed length (Å)  length (Å)  force on H, away from its neighbour (kcal/mol/Å)  energy above the relaxed shape (kcal/mol)
CCC(=O)CF                                    C1–H7    1.087               1.305       -92.4                                             12.3
CC[C@H]1C[C@H]1/C=C\Cl                       C3–H14   1.084               0.954       150.1                                             8.5
CS(=O)(=O)[C@H]1COC(=O)[C@@H]1c1ccc(C#N)cc1  C17–H28  1.081               0.952       153.1                                             8.7